# Bonds broken and formed (computed, gas phase, 298.15 K, bond dissociation enthalpies in kJ/mol, ±2 kJ/mol)

CCC(C)CC(F)(F)F + BrBr -> Br + CC(Br)C(C)CC(F)(F)F; broken H-C in CCC(C)CC(F)(F)F 413.8, Br-Br in BrBr 192.5; formed H-Br in Br 364.7, C-Br in CC(Br)C(C)CC(F)(F)F 297.9; ΔH 606.3 - 662.6 = -56.3 kJ/mol